Conformers (computed, isolated molecules, atoms numbered as in the SMILES, hydrogens last, ±0.1 kcal/mol):

C=CCCC(OC)(OC)C(=O)O

| conformer | shape | ΔE (kcal/mol) |
| --- | --- | --- |
| 1 | C1-C2-C3-C4 -124°; C2-C3-C4-C5 69°; C3-C4-C5-O6 -65°; C4-C5-O6-C7 -61°; C4-C5-O8-C9 -174°; hydrogen bond O12-H···O6 1.86 Å | 0.00 |
| 2 | C1-C2-C3-C4 109°; C2-C3-C4-C5 72°; C3-C4-C5-O6 -61°; C4-C5-O6-C7 -63°; C4-C5-O8-C9 -172°; hydrogen bond O12-H···O6 1.85 Å | 0.03 |
| 3 | C1-C2-C3-C4 1°; C2-C3-C4-C5 177°; C3-C4-C5-O6 -59°; C4-C5-O6-C7 177°; C4-C5-O8-C9 60°; hydrogen bond O12-H···O8 1.87 Å | 0.46 |
| 4 | C1-C2-C3-C4 -114°; C2-C3-C4-C5 -66°; C3-C4-C5-O6 -166°; C4-C5-O6-C7 -59°; C4-C5-O8-C9 -176°; hydrogen bond O12-H···O6 1.88 Å | 1.28 |
| 5 | C1-C2-C3-C4 12°; C2-C3-C4-C5 86°; C3-C4-C5-O6 168°; C4-C5-O6-C7 173°; C4-C5-O8-C9 60°; hydrogen bond O12-H···O8 1.86 Å | 1.45 |

C=CCCC(OC)(OC)C(C)(C)C

| conformer | shape | ΔE (kcal/mol) |
| --- | --- | --- |
| 1 | C1-C2-C3-C4 -119°; C2-C3-C4-C5 177°; C3-C4-C5-O6 27°; C4-C5-O6-C7 -170°; C4-C5-O8-C9 54° | 0.00 |
| 2 | C1-C2-C3-C4 117°; C2-C3-C4-C5 167°; C3-C4-C5-O6 -180°; C4-C5-O6-C7 54°; C4-C5-O8-C9 -167° | 0.01 |
| 3 | C1-C2-C3-C4 -121°; C2-C3-C4-C5 -166°; C3-C4-C5-O6 154°; C4-C5-O6-C7 -172°; C4-C5-O8-C9 62° | 1.20 |
| 4 | C1-C2-C3-C4 -141°; C2-C3-C4-C5 63°; C3-C4-C5-O6 -66°; C4-C5-O6-C7 -167°; C4-C5-O8-C9 54° | 1.87 |
| 5 | C1-C2-C3-C4 130°; C2-C3-C4-C5 -87°; C3-C4-C5-O6 26°; C4-C5-O6-C7 -170°; C4-C5-O8-C9 55° | 1.90 |